# Enthalpies of homolysis (calculated, gas phase, 298.15 K, from a machine-learned potential, ±0.6 kcal/mol)

## Nc1cccc(C(=O)Cc2ccccc2)c1

bond: radicals formed | enthalpy of homolysis (kcal/mol)
- C-C: Nc1cccc([C]=O)c1 + benzyl radical, [CH2]c1ccccc1 | 71.7
- C-H: Nc1cccc(C(=O)[CH]c2ccccc2)c1 + hydrogen atom, [H] | 84.0
- N-H: [NH]c1cccc(C(=O)Cc2ccccc2)c1 + hydrogen atom, [H] | 91.6
- C-C: [CH2]C(=O)c1cccc(N)c1 + phenyl radical, [c]1ccccc1 | 96.8
- C-C: Nc1c[c]ccc1 + O=[C]Cc1ccccc1 | 98.6
- C-N: amino radical, [NH2] + O=C(Cc1ccccc1)c1c[c]ccc1 | 104.5
- C-H: Nc1[c]c(C(=O)Cc2ccccc2)ccc1 + hydrogen atom, [H] | 112.1
- C-H: Nc1cccc(C(=O)Cc2[c]cccc2)c1 + hydrogen atom, [H] | 112.5
- C-H: Nc1cccc(C(=O)Cc2c[c]ccc2)c1 + hydrogen atom, [H] | 112.5
- C-H: Nc1cc[c]c(C(=O)Cc2ccccc2)c1 + hydrogen atom, [H] | 112.5
- C-H: Nc1c[c]cc(C(=O)Cc2ccccc2)c1 + hydrogen atom, [H] | 112.7
- C-H: Nc1cccc(C(=O)Cc2cc[c]cc2)c1 + hydrogen atom, [H] | 112.9
- C-H: Nc1[c]ccc(C(=O)Cc2ccccc2)c1 + hydrogen atom, [H] | 113.3

## O=Cc1cc(Cl)cc(CO)c1

- C-O: [CH2]c1cc(Cl)cc(C=O)c1 + hydroxyl radical, [OH] | 81.6
- C-H: O=Cc1cc(Cl)cc([CH]O)c1 + hydrogen atom, [H] | 82.6
- C-H: O=[C]c1cc(Cl)cc(CO)c1 + hydrogen atom, [H] | 91.3
- C-Cl: O=Cc1c[c]cc(CO)c1 + chlorine atom, [Cl] | 96.5
- C-C: formyl radical, [CH]=O + OCc1c[c]cc(Cl)c1 | 98.6
- C-C: O=Cc1c[c]cc(Cl)c1 + [CH2]O | 99.6
- O-H: [O]Cc1cc(Cl)cc(C=O)c1 + hydrogen atom, [H] | 105.2
- C-H: O=Cc1cc(Cl)[c]c(CO)c1 + hydrogen atom, [H] | 114.7
- C-H: O=Cc1[c]c(Cl)cc(CO)c1 + hydrogen atom, [H] | 115.4
- C-H: O=Cc1[c]c(CO)cc(Cl)c1 + hydrogen atom, [H] | 115.6